Geometry of C=CC/C=C/[C@@H]1C[C@H]1c1ccc(Cl)cc1, C14H15Cl (computed, gas phase, Å, at the energy minimum):

30
C14H15Cl
C -4.380 1.151 1.421
H 3.901 -4.719 0.734
C 3.478 -2.723 0.206
H 4.040 -0.791 -0.508
C 1.602 0.100 -0.753
H -0.845 2.206 -2.004
H -0.481 -0.140 -1.318
H 0.346 1.888 0.833
H -1.351 -0.310 1.701
H 2.321 0.822 -0.372
C -2.109 0.394 1.385
H 3.822 -2.008 -1.763
C -4.063 2.189 0.558
H 1.295 -1.865 -1.400
H 3.148 -2.457 1.205
C -0.349 1.574 0.063
Cl -6.009 0.977 1.985
C -3.412 0.248 1.841
H 0.841 2.651 -1.470
H -2.497 3.135 -0.554
H -3.681 -0.556 2.511
H -4.830 2.882 0.244
C -1.760 1.431 0.516
C 3.884 -3.967 -0.041
C 3.415 -1.631 -0.822
C 0.224 0.584 -0.930
C -2.751 2.322 0.113
C -0.023 2.019 -1.328
H 4.212 -4.263 -1.029
C 2.011 -1.141 -1.026

Rotational constants (GHz): 1.154, 0.170, 0.152